# Calculated conformers (isolated molecules, atoms numbered as in the SMILES, hydrogens last, machine-learned potential, ±0.4 kJ/mol)

## CS[C@]12CSC[C@H](C#Cc3ccccc3)[C@H]1OCN2

{"conformer": "1", "shape": "C1-S2-C3-C4 -55°", "relative_energy_kj_per_mol": 0.0}
{"conformer": "2", "shape": "C1-S2-C3-C4 -47°", "relative_energy_kj_per_mol": 1.7}
{"conformer": "3", "shape": "C1-S2-C3-C4 -165°", "relative_energy_kj_per_mol": 4.0}
{"conformer": "4", "shape": "C1-S2-C3-C4 32°; S2 on C3 axial; N19 on C3 equatorial; C8 on C7 axial; O17 on C16 axial", "relative_energy_kj_per_mol": 6.0}

## CS[C@]12CSC[C@@H](C#Cc3ccccc3)[C@H]1OCN2

{"conformer": "1", "shape": "C1-S2-C3-C4 -64°", "relative_energy_kj_per_mol": 0.0}
{"conformer": "2", "shape": "C1-S2-C3-C4 -50°; S2 on C3 axial; N19 on C3 equatorial; C8 on C7 equatorial; O17 on C16 axial", "relative_energy_kj_per_mol": 6.7}
{"conformer": "3", "shape": "C1-S2-C3-C4 70°", "relative_energy_kj_per_mol": 8.1}
{"conformer": "4", "shape": "C1-S2-C3-C4 -165°", "relative_energy_kj_per_mol": 9.0}
{"conformer": "5", "shape": "C1-S2-C3-C4 -46°", "relative_energy_kj_per_mol": 11.3}

## CS[C@]12CSC[C@@H](C#Cc3ccccc3)[C@@H]1OCN2

{"conformer": "1", "shape": "C1-S2-C3-C4 -166°; S2 on C3 axial; N19 on C3 equatorial; C8 on C7 equatorial; O17 on C16 equatorial", "relative_energy_kj_per_mol": 0.0}
{"conformer": "2", "shape": "C1-S2-C3-C4 -61°; S2 on C3 axial; N19 on C3 equatorial; C8 on C7 equatorial; O17 on C16 equatorial", "relative_energy_kj_per_mol": 1.0}
{"conformer": "3", "shape": "C1-S2-C3-C4 -153°; S2 on C3 axial; N19 on C3 equatorial; C8 on C7 equatorial; O17 on C16 equatorial", "relative_energy_kj_per_mol": 4.8}
{"conformer": "4", "shape": "C1-S2-C3-C4 -39°; S2 on C3 axial; N19 on C3 equatorial; C8 on C7 equatorial; O17 on C16 equatorial", "relative_energy_kj_per_mol": 5.5}
{"conformer": "5", "shape": "C1-S2-C3-C4 -67°", "relative_energy_kj_per_mol": 14.6}

## CS[C@]12CSCC[C@@H]1CCCC[C@H]([N+](=O)[O-])C2

{"conformer": "1", "shape": "C1-S2-C3-C4 28°; C12-C13-N14-O15 -52°; S2 on C3 axial; C17 on C3 equatorial; C9 on C8 equatorial", "relative_energy_kj_per_mol": 0.0}
{"conformer": "2", "shape": "C1-S2-C3-C4 -58°; C12-C13-N14-O15 96°", "relative_energy_kj_per_mol": 0.9}
{"conformer": "3", "shape": "C1-S2-C3-C4 -62°; C12-C13-N14-O15 150°", "relative_energy_kj_per_mol": 5.8}
{"conformer": "4", "shape": "C1-S2-C3-C4 -158°; C12-C13-N14-O15 -72°", "relative_energy_kj_per_mol": 6.5}

## CS[C@]12CSCC[C@@H]1CCCC[C@@H]([N+](=O)[O-])C2

{"conformer": "1", "shape": "C1-S2-C3-C4 -52°; C12-C13-N14-O15 -86°; S2 on C3 axial; C17 on C3 equatorial; C9 on C8 equatorial", "relative_energy_kj_per_mol": 0.0}
{"conformer": "2", "shape": "C1-S2-C3-C4 -53°; C12-C13-N14-O15 38°", "relative_energy_kj_per_mol": 6.8}
{"conformer": "3", "shape": "C1-S2-C3-C4 -60°; C12-C13-N14-O15 -125°", "relative_energy_kj_per_mol": 10.0}
{"conformer": "4", "shape": "C1-S2-C3-C4 87°; C12-C13-N14-O15 -109°; S2 on C3 axial; C17 on C3 equatorial; C9 on C8 equatorial", "relative_energy_kj_per_mol": 13.5}
{"conformer": "5", "shape": "C1-S2-C3-C4 72°; C12-C13-N14-O15 53°", "relative_energy_kj_per_mol": 13.6}

## CS[C@]12O[C@H](Cc3nnc(C(F)F)s3)C[C@H]1N[C@H]2[C@H](O)C(=O)O

{"conformer": "1", "shape": "C1-S2-C3-O4 64°; O4-C5-C6-C7 -54°; C5-C6-C7-N8 -80°; N9-C10-C11-F12 111°; N17-C18-C19-O20 18°; hydrogen bond O20-H···N17 1.93 Å; hydrogen bond O23-H···O20 1.91 Å", "relative_energy_kj_per_mol": 0.0}
{"conformer": "2", "shape": "C1-S2-C3-O4 57°; O4-C5-C6-C7 178°; C5-C6-C7-N8 -15°; N9-C10-C11-F12 -125°; N17-C18-C19-O20 21°; hydrogen bond O20-H···N17 1.95 Å; hydrogen bond O23-H···O20 1.90 Å", "relative_energy_kj_per_mol": 8.7}
{"conformer": "3", "shape": "C1-S2-C3-O4 -66°; O4-C5-C6-C7 -62°; C5-C6-C7-N8 -110°; N9-C10-C11-F12 119°; N17-C18-C19-O20 20°; hydrogen bond O20-H···N17 2.01 Å", "relative_energy_kj_per_mol": 11.0}
{"conformer": "4", "shape": "C1-S2-C3-O4 -58°; O4-C5-C6-C7 54°; C5-C6-C7-N8 -114°; N9-C10-C11-F12 -121°; N17-C18-C19-O20 15°; hydrogen bond O20-H···N17 1.92 Å; hydrogen bond O23-H···O20 1.90 Å", "relative_energy_kj_per_mol": 14.1}
{"conformer": "5", "shape": "C1-S2-C3-O4 65°; O4-C5-C6-C7 -54°; C5-C6-C7-N8 -79°; N9-C10-C11-F12 118°; N17-C18-C19-O20 -63°; hydrogen bond O23-H···O4 1.93 Å", "relative_energy_kj_per_mol": 24.1}